Conformers (computed, isolated molecules, atoms numbered as in the SMILES, hydrogens last, ±0.4 kJ/mol):

C[C@H]1CCC[C@H](F)[C@@H](C)C1

| conformer | shape | ΔE (kJ/mol) |
| --- | --- | --- |
| 1 | differs in other angles | 0.00 |
| 2 | differs in other angles | 3.56 |
| 3 | differs in other angles | 14.79 |

C[C@H]1CCC[C@@H](F)[C@H](C)C1

| conformer | shape | ΔE (kJ/mol) |
| --- | --- | --- |
| 1 | differs in other angles | 0.00 |
| 2 | differs in other angles | 3.39 |
| 3 | differs in other angles | 4.00 |
| 4 | differs in other angles | 11.02 |
| 5 | differs in other angles | 13.72 |

C[C@H]1CCC[C@H](F)[C@H]([P@](C)CNN)NC1

| conformer | shape | ΔE (kJ/mol) |
| --- | --- | --- |
| 1 | C6-C8-P9-C10 162°; C8-P9-C11-N12 39°; P9-C11-N12-N13 174°; C11-N12-N13-H34 85° | 0.00 |
| 2 | C6-C8-P9-C10 168°; C8-P9-C11-N12 50°; P9-C11-N12-N13 -89°; C11-N12-N13-H34 -84° | 5.95 |
| 3 | C6-C8-P9-C10 151°; C8-P9-C11-N12 -95°; P9-C11-N12-N13 -61°; C11-N12-N13-H34 37° | 6.35 |
| 4 | C6-C8-P9-C10 32°; C8-P9-C11-N12 -118°; P9-C11-N12-N13 73°; C11-N12-N13-H34 -156° | 6.42 |
| 5 | C6-C8-P9-C10 153°; C8-P9-C11-N12 171°; P9-C11-N12-N13 76°; C11-N12-N13-H34 33° | 7.90 |

C[C@H]1CCC[C@H](F)[C@H]([P@@](C)CNN)NC1

| conformer | shape | ΔE (kJ/mol) |
| --- | --- | --- |
| 1 | C6-C8-P9-C10 179°; C8-P9-C11-N12 90°; P9-C11-N12-N13 58°; C11-N12-N13-H34 84° | 0.00 |
| 2 | C6-C8-P9-C10 178°; C8-P9-C11-N12 -177°; P9-C11-N12-N13 -78°; C11-N12-N13-H34 83° | 3.29 |
| 3 | C6-C8-P9-C10 -58°; C8-P9-C11-N12 59°; P9-C11-N12-N13 170°; C11-N12-N13-H34 84° | 7.76 |
| 4 | C6-C8-P9-C10 169°; C8-P9-C11-N12 -178°; P9-C11-N12-N13 179°; C11-N12-N13-H34 83° | 11.40 |
| 5 | C6-C8-P9-C10 49°; C8-P9-C11-N12 175°; P9-C11-N12-N13 175°; C11-N12-N13-H34 86° | 16.80 |

C[C@H]1CCC[C@H](F)[C@@H]([P@](C)CNN)NC1

| conformer | shape | ΔE (kJ/mol) |
| --- | --- | --- |
| 1 | C6-C8-P9-C10 -72°; C8-P9-C11-N12 54°; P9-C11-N12-N13 -176°; C11-N12-N13-H34 -82° | 0.00 |
| 2 | C6-C8-P9-C10 -161°; C8-P9-C11-N12 -60°; P9-C11-N12-N13 -173°; C11-N12-N13-H34 33° | 10.76 |
| 3 | C6-C8-P9-C10 174°; C8-P9-C11-N12 -179°; P9-C11-N12-N13 59°; C11-N12-N13-H34 85° | 10.94 |
| 4 | C6-C8-P9-C10 15°; C8-P9-C11-N12 77°; P9-C11-N12-N13 -177°; C11-N12-N13-H34 34° | 13.27 |
| 5 | C6-C8-P9-C10 41°; C8-P9-C11-N12 79°; P9-C11-N12-N13 172°; C11-N12-N13-H34 -157° | 15.50 |

C[C@H]1CCC[C@H](F)[C@@H]([P@@](C)CNN)NC1

| conformer | shape | ΔE (kJ/mol) |
| --- | --- | --- |
| 1 | C6-C8-P9-C10 57°; C8-P9-C11-N12 -71°; P9-C11-N12-N13 -178°; C11-N12-N13-H34 32° | 0.00 |
| 2 | C6-C8-P9-C10 -159°; C8-P9-C11-N12 94°; P9-C11-N12-N13 172°; C11-N12-N13-H34 -31° | 0.79 |
| 3 | C6-C8-P9-C10 -33°; C8-P9-C11-N12 87°; P9-C11-N12-N13 171°; C11-N12-N13-H34 55° | 11.71 |
| 4 | C6-C8-P9-C10 -49°; C8-P9-C11-N12 166°; P9-C11-N12-N13 -75°; C11-N12-N13-H34 -32° | 14.54 |
| 5 | C6-C8-P9-C10 -174°; C8-P9-C11-N12 -36°; P9-C11-N12-N13 -174°; C11-N12-N13-H34 168° | 15.18 |